Electron affinities of radicals, computed (isolated molecules, 298.15 K, ±0.7 kcal/mol):

radical: anion; electron affinity (kcal/mol)
COC1SCCCC1C[N]c1cc(O)c(Cl)c(F)c1: COC1SCCCC1C[N-]c1cc(O)c(Cl)c(F)c1; 51.0
COC1SCCCC1CNc1cc([O])c(Cl)c(F)c1: COC1SCCCC1CNc1cc([O-])c(Cl)c(F)c1; 62.6